Bond dissociation enthalpies (computed, isolated molecules, 298.15 K, ±1.8 kJ/mol)

CSSCS(C)(=O)=O:

| bond | radicals formed | bond dissociation enthalpy (kJ/mol) |
| --- | --- | --- |
| C-S | CS[S] + [CH2]S(C)(=O)=O | 254.7 |
| C-S | methyl radical, [CH3] + CS(=O)(=O)CS[S] | 257.4 |
| C-S | [CH2]SSC + C[S](=O)=O | 273.3 |
| S-S | C[S] + CS(=O)(=O)C[S] | 277.0 |
| C-S | CSSC[S](=O)=O + methyl radical, [CH3] | 302.5 |
| C-H | CSS[CH]S(C)(=O)=O + hydrogen atom, [H] | 393.2 |
| C-H | [CH2]SSCS(C)(=O)=O + hydrogen atom, [H] | 403.6 |
| C-H | [CH2]S(=O)(=O)CSSC + hydrogen atom, [H] | 438.9 |

CSSCS(C)=O:

| bond | radicals formed | bond dissociation enthalpy (kJ/mol) |
| --- | --- | --- |
| C-S | [CH2]SSC + C[S]=O | 205.0 |
| C-S | CSSC[S]=O + methyl radical, [CH3] | 233.5 |
| C-S | CS[S] + [CH2]S(C)=O | 248.5 |
| C-S | methyl radical, [CH3] + CS(=O)CS[S] | 259.4 |
| S-S | C[S] + CS(=O)C[S] | 276.2 |
| C-H | CSS[CH]S(C)=O + hydrogen atom, [H] | 397.9 |
| C-H | [CH2]SSCS(C)=O + hydrogen atom, [H] | 403.2 |
| C-H | [CH2]S(=O)CSSC + hydrogen atom, [H] | 425.7 |

CSSC[N+](=O)[O-]:

| bond | radicals formed | bond dissociation enthalpy (kJ/mol) |
| --- | --- | --- |
| C-N | [CH2]SSC + O=[N+][O-] | 221.6 |
| C-S | CS[S] + [CH2][N+](=O)[O-] | 237.1 |
| C-S | methyl radical, [CH3] + O=[N+]([O-])CS[S] | 263.5 |
| S-S | C[S] + O=[N+]([O-])C[S] | 276.1 |
| C-H | CSS[CH][N+](=O)[O-] + hydrogen atom, [H] | 380.8 |
| C-H | [CH2]SSC[N+](=O)[O-] + hydrogen atom, [H] | 404.9 |